**Electron affinities of radicals, computed (gas phase, 298.15 K, machine-learned potential, ±0.5 kcal/mol)**

radical: anion, electron affinity (kcal/mol)
- [CH2]C(=O)ON1CC(C(C)C)CC1=O: [CH2-]C(=O)ON1CC(C(C)C)CC1=O, 51.7
- CC(=O)ON1CC(C(C)C)[CH]C1=O: CC(=O)ON1CC(C(C)C)[CH-]C1=O, 51.7
- [CH2]S(=O)(=O)C1CC1c1cccs1: [CH2-]S(=O)(=O)C1CC1c1cccs1, 54.9
- CS(=O)(=O)[C]1CC1c1cccs1: CS(=O)(=O)[C-]1CC1c1cccs1, 58.7
- CC#CC(CB([O])O)(OC)OC: CC#CC(CB([O-])O)(OC)OC, 66.9
- C[C](C(=O)O)C(F)F: C[C-](C(=O)O)C(F)F, 55.0
- CC(C([O])=O)C(F)F: CC(C(=O)[O-])C(F)F, 89.2